## Reaction enthalpies from bond strengths, calculated (gas phase, 298.15 K, bond dissociation enthalpies in kcal/mol, ±0.5 kcal/mol)

CCc1nccnn1 + S (hydrogen sulfide) -> Sc1nccnn1 + CC (ethane): ΔH 5.3 kcal/mol
  broken: C-C in CCc1nccnn1 103.4, S-H in S (hydrogen sulfide) 90.9
  formed: C-S in Sc1nccnn1 88.0, C-H in CC (ethane) 101.0